## Effects of one substituent (calculated, gas phase)

### Length of the C-C bond

| substituent | molecule | length of the C-C bond (Å) |
| --- | --- | --- |
| H | CCc1ccco1 | 1.527 |
| cyclopropyl | c1coc(CCC2CC2)c1 | 1.533 |
| fluoro | FCCc1ccco1 | 1.516 |
| ethyl | CCCCc1ccco1 | 1.528 |
| chloro | ClCCc1ccco1 | 1.520 |
| carboxy | O=C(O)CCc1ccco1 | 1.526 |
| chloromethyl | ClCCCc1ccco1 | 1.530 |
| hydroxy | OCCc1ccco1 | 1.526 |
| acetoxy | CC(=O)OCCc1ccco1 | 1.522 |

### Length of the C-N bond

| substituent | molecule | length of the C-N bond (Å) |
| --- | --- | --- |
| H | CCCNS(=O)(=O)c1ccccc1 | 1.463 |
| hydroxymethyl | CCCNS(=O)(=O)c1cccc(CO)c1 | 1.463 |
| chloro | CCCNS(=O)(=O)c1cccc(Cl)c1 | 1.463 |
| carboxy | CCCNS(=O)(=O)c1cccc(C(=O)O)c1 | 1.462 |
| cyclopropyl | CCCNS(=O)(=O)c1cccc(C2CC2)c1 | 1.462 |
| acetyl | CCCNS(=O)(=O)c1cccc(C(C)=O)c1 | 1.463 |
| fluoro | CCCNS(=O)(=O)c1cccc(F)c1 | 1.463 |
| methoxycarbonyl | CCCNS(=O)(=O)c1cccc(C(=O)OC)c1 | 1.462 |
| acetamido | CCCNS(=O)(=O)c1cccc(NC(C)=O)c1 | 1.462 |
| isopropyl | CCCNS(=O)(=O)c1cccc(C(C)C)c1 | 1.462 |
| bromo | CCCNS(=O)(=O)c1cccc(Br)c1 | 1.463 |
| aminomethyl | CCCNS(=O)(=O)c1cccc(CN)c1 | 1.463 |
| cyano | CCCNS(=O)(=O)c1cccc(C#N)c1 | 1.462 |
| dimethylamino | CCCNS(=O)(=O)c1cccc(N(C)C)c1 | 1.463 |
| amino | CCCNS(=O)(=O)c1cccc(N)c1 | 1.462 |
| tert-butyl | CCCNS(=O)(=O)c1cccc(C(C)(C)C)c1 | 1.463 |
| acetoxy | CCCNS(=O)(=O)c1cccc(OC(C)=O)c1 | 1.465 |
| ethynyl | C#Cc1cccc(S(=O)(=O)NCCC)c1 | 1.462 |
| methoxy | CCCNS(=O)(=O)c1cccc(OC)c1 | 1.462 |
| vinyl | C=Cc1cccc(S(=O)(=O)NCCC)c1 | 1.463 |
| methylsulfonyl | CCCNS(=O)(=O)c1cccc(S(C)(=O)=O)c1 | 1.463 |
| mercapto | CCCNS(=O)(=O)c1cccc(S)c1 | 1.464 |
| methylthio | CCCNS(=O)(=O)c1cccc(SC)c1 | 1.462 |
| methyl | CCCNS(=O)(=O)c1cccc(C)c1 | 1.462 |
| formyl | CCCNS(=O)(=O)c1cccc(C=O)c1 | 1.462 |
| nitro | CCCNS(=O)(=O)c1cccc([N+](=O)[O-])c1 | 1.462 |
| hydroxy | CCCNS(=O)(=O)c1cccc(O)c1 | 1.462 |
| trifluoromethyl | CCCNS(=O)(=O)c1cccc(C(F)(F)F)c1 | 1.463 |
| carbamoyl | CCCNS(=O)(=O)c1cccc(C(N)=O)c1 | 1.462 |
| ethyl | CCCNS(=O)(=O)c1cccc(CC)c1 | 1.462 |

### Length of the C=S bond

| substituent | molecule | length of the C=S bond (Å) |
| --- | --- | --- |
| ethyl | CCCC(=S)OCS(C)(=O)=O | 1.628 |
| fluoro | CS(=O)(=O)COC(=S)CF | 1.621 |
| H | CC(=S)OCS(C)(=O)=O | 1.627 |
| 2-thienyl | CS(=O)(=O)COC(=S)Cc1cccs1 | 1.624 |
| formyl | CS(=O)(=O)COC(=S)CC=O | 1.622 |
| fluoromethyl | CS(=O)(=O)COC(=S)CCF | 1.625 |